**Bond dissociation enthalpy by substituent (calculated, gas phase, 298.15 K, machine-learned potential, ±2 kJ/mol)**

substituent: molecule; product; bond dissociation enthalpy (kJ/mol)
silyl: [SiH3]CCC1CCC1; [SiH3][CH]CC1CCC1 + [H]; 408.5
cyano: N#CCCC1CCC1; N#C[CH]CC1CCC1 + [H]; 389.6
fluoro: FCCC1CCC1; F[CH]CC1CCC1 + [H]; 416.5
hydroxy: (2-hydroxyethyl)cyclobutane (OCCC1CCC1); O[CH]CC1CCC1 + [H]; 397.4
amino: NCCC1CCC1; N[CH]CC1CCC1 + [H]; 384.7
cyclopropyl: C1CC(CCC2CC2)C1; [CH](CC1CCC1)C1CC1 + [H]; 406.0
acetoxy: CC(=O)OCCC1CCC1; CC(=O)O[CH]CC1CCC1 + [H]; 410.1
formyl: O=CCCC1CCC1; O=C[CH]CC1CCC1 + [H]; 377.0
chloromethyl: ClCCCC1CCC1; ClC[CH]CC1CCC1 + [H]; 410.6
H: ethylcyclobutane (CCC1CCC1); [CH2]CC1CCC1 + [H]; 424.3

vinyl: C=CCC(=O)OCC(N)=O; C=CCC([O])=O + [CH2]C(N)=O; 356.1
isopropyl: CC(C)CC(=O)OCC(N)=O; CC(C)CC([O])=O + [CH2]C(N)=O; 354.7
dimethylphosphoryl: CP(C)(=O)CC(=O)OCC(N)=O; CP(C)(=O)CC([O])=O + [CH2]C(N)=O; 379.4
methyl: CCC(=O)OCC(N)=O; CCC([O])=O + [CH2]C(N)=O; 355.2
nitro: NC(=O)COC(=O)C[N+](=O)[O-]; [CH2]C(N)=O + [O]C(=O)C[N+](=O)[O-]; 373.9
dimethoxyphosphoryloxy: COP(=O)(OC)OCC(=O)OCC(N)=O; COP(=O)(OC)OCC([O])=O + [CH2]C(N)=O; 385.9
methylsulfonyl: CS(=O)(=O)CC(=O)OCC(N)=O; CS(=O)(=O)CC([O])=O + [CH2]C(N)=O; 380.6
benzyl: NC(=O)COC(=O)CCc1ccccc1; [CH2]C(N)=O + [O]C(=O)CCc1ccccc1; 364.5
acetyl: CC(=O)CC(=O)OCC(N)=O; CC(=O)CC([O])=O + [CH2]C(N)=O; 372.9
bromo: NC(=O)COC(=O)CBr; [CH2]C(N)=O + [O]C(=O)CBr; 360.2
ethynyl: C#CCC(=O)OCC(N)=O; C#CCC([O])=O + [CH2]C(N)=O; 358.9
acetoxy: CC(=O)OCC(=O)OCC(N)=O; CC(=O)OCC([O])=O + [CH2]C(N)=O; 372.1
hydroxy: NC(=O)COC(=O)CO; [CH2]C(N)=O + [O]C(=O)CO; 366.2
methoxycarbonyl: COC(=O)CC(=O)OCC(N)=O; COC(=O)CC([O])=O + [CH2]C(N)=O; 374.4
mercapto: NC(=O)COC(=O)CS; [CH2]C(N)=O + [O]C(=O)CS; 360.6
hydroxymethyl: NC(=O)COC(=O)CCO; [CH2]C(N)=O + [O]C(=O)CCO; 363.0
ethyl: CCCC(=O)OCC(N)=O; CCCC([O])=O + [CH2]C(N)=O; 354.8
cyano: N#CCC(=O)OCC(N)=O; N#CCC([O])=O + [CH2]C(N)=O; 367.9
chloro: NC(=O)COC(=O)CCl; [CH2]C(N)=O + [O]C(=O)CCl; 359.2
trifluoromethyl: NC(=O)COC(=O)CC(F)(F)F; [CH2]C(N)=O + [O]C(=O)CC(F)(F)F; 364.3
methoxy: COCC(=O)OCC(N)=O; COCC([O])=O + [CH2]C(N)=O; 358.7
H: CC(=O)OCC(N)=O; CC([O])=O + [CH2]C(N)=O; 353.2
phenyl: NC(=O)COC(=O)Cc1ccccc1; [CH2]C(N)=O + [O]C(=O)Cc1ccccc1; 361.8
methylthio: CSCC(=O)OCC(N)=O; CSCC([O])=O + [CH2]C(N)=O; 352.2
cyclopropyl: NC(=O)COC(=O)CC1CC1; [CH2]C(N)=O + [O]C(=O)CC1CC1; 354.7
nitrosooxy: NC(=O)COC(=O)CON=O; [CH2]C(N)=O + [O]C(=O)CON=O; 362.1
acetamido: CC(=O)NCC(=O)OCC(N)=O; CC(=O)NCC([O])=O + [CH2]C(N)=O; 374.2
fluoro: NC(=O)COC(=O)CF; [CH2]C(N)=O + [O]C(=O)CF; 364.4
formyl: NC(=O)COC(=O)CC=O; [CH2]C(N)=O + [O]C(=O)CC=O; 372.2
tert-butyl: CC(C)(C)CC(=O)OCC(N)=O; CC(C)(C)CC([O])=O + [CH2]C(N)=O; 351.7
aminomethyl: NCCC(=O)OCC(N)=O; NCCC([O])=O + [CH2]C(N)=O; 367.8
carbamoyl: NC(=O)COC(=O)CC(N)=O; [CH2]C(N)=O + NC(=O)CC([O])=O; 369.7
carboxy: NC(=O)COC(=O)CC(=O)O; [CH2]C(N)=O + [O]C(=O)CC(=O)O; 374.5

phenyl: O=C(COS(=O)(=O)O)OCc1ccccc1; O=C([CH]OS(=O)(=O)O)OCc1ccccc1 + [H]; 393.4
benzyl: O=C(COS(=O)(=O)O)OCCc1ccccc1; O=C([CH]OS(=O)(=O)O)OCCc1ccccc1 + [H]; 393.7
methyl: CCOC(=O)COS(=O)(=O)O; CCOC(=O)[CH]OS(=O)(=O)O + [H]; 393.6
methylsulfonyl: CS(=O)(=O)COC(=O)COS(=O)(=O)O; CS(=O)(=O)COC(=O)[CH]OS(=O)(=O)O + [H]; 399.9
cyano: N#CCOC(=O)COS(=O)(=O)O; N#CCOC(=O)[CH]OS(=O)(=O)O + [H]; 391.7
fluoro: O=C(COS(=O)(=O)O)OCF; O=C([CH]OS(=O)(=O)O)OCF + [H]; 391.8
H: COC(=O)COS(=O)(=O)O; COC(=O)[CH]OS(=O)(=O)O + [H]; 393.1
nitro: O=C(COS(=O)(=O)O)OC[N+](=O)[O-]; O=C([CH]OS(=O)(=O)O)OC[N+](=O)[O-] + [H]; 391.6